Distorted molecules: calculated forces (eV/Å, ±0.009) and positions (Å); atoms in the order of the SMILES, hydrogens last

OB(O)/C=C\C(F)F:

Energy above the relaxed shape: 3.487 eV

atom,Fx (eV/Å),Fy (eV/Å),Fz (eV/Å),x (Å),y (Å),z (Å)
O1,-0.611,3.137,2.402,-0.438,0.907,1.413
B2,2.611,2.328,5.120,0.758,0.662,0.844
O3,-2.506,0.401,0.096,2.017,1.008,1.522
C4,-2.187,-7.728,-9.355,1.101,-0.143,-0.268
C5,2.079,5.735,5.827,0.067,-0.941,-1.238
C6,1.517,7.517,3.496,-1.394,-0.705,-1.105
F7,0.344,0.202,-2.800,-2.032,0.077,-2.016
F8,-2.686,-5.436,0.481,-2.088,-1.721,-0.979
H9,-0.035,-2.883,-2.624,-0.408,1.675,2.148
H10,0.436,-0.282,-0.762,1.807,1.404,2.393
H11,-1.534,1.213,0.838,2.137,-0.547,-0.552
H12,2.012,-2.435,-2.942,0.237,-1.502,-2.041
H13,0.561,-1.770,0.225,-1.565,0.059,-0.279

O=C1[C@@H](CCO)CC[C@H]1[C@H]1CO1:

Energy above the relaxed shape: 0.267 eV

atom,Fx (eV/Å),Fy (eV/Å),Fz (eV/Å),x (Å),y (Å),z (Å)
O1,0.667,0.104,0.135,-1.252,0.998,-1.381
C2,-1.237,-0.681,-0.226,-0.238,0.882,-0.713
C3,-1.112,0.199,0.638,-0.128,1.293,0.740
C4,0.330,0.163,0.346,-1.495,1.211,1.491
C5,1.272,0.222,-0.833,-1.913,-0.235,1.841
O6,-0.785,1.062,-0.770,-1.791,-1.110,0.702
C7,-0.226,-0.004,-0.594,1.050,0.489,1.279
C8,0.268,-1.509,-0.425,1.975,0.457,0.058
C9,0.418,0.846,1.569,1.036,0.184,-1.165
C10,0.410,-0.120,-1.325,0.809,-1.263,-1.392
C11,-0.527,-0.012,-0.480,0.496,-1.754,-2.728
O12,-0.460,0.149,0.044,1.820,-1.921,-2.196
H13,0.172,0.156,0.136,0.142,2.350,0.684
H14,0.131,-0.379,-0.644,-1.457,1.788,2.447
H15,0.408,-0.439,0.183,-2.270,1.714,0.877
H16,-0.558,0.300,-0.430,-1.242,-0.668,2.614
H17,-0.667,-0.151,0.472,-2.925,-0.214,2.180
H18,0.756,-0.801,1.201,-2.249,-0.648,-0.056
H19,0.132,0.138,-0.175,0.720,-0.516,1.568
H20,0.103,0.220,0.382,1.532,0.941,2.128
H21,0.167,0.311,0.021,2.469,1.408,-0.072
H22,-0.321,0.544,-0.086,2.745,-0.337,0.139
H23,0.267,0.134,-0.634,1.389,0.650,-2.062
H24,-0.338,-0.513,1.068,0.476,-1.853,-0.589
H25,0.110,-0.624,0.399,0.400,-0.997,-3.528
H26,0.622,0.685,0.030,-0.116,-2.674,-2.841

N#CCc1cc([C@@H]2CO2)no1:

Energy above the relaxed shape: 0.256 eV

atom,Fx (eV/Å),Fy (eV/Å),Fz (eV/Å),x (Å),y (Å),z (Å)
N1,0.011,-0.060,0.669,1.007,-1.872,-3.364
C2,0.010,0.096,-0.889,1.071,-2.082,-2.223
C3,0.909,-0.889,0.495,1.159,-2.384,-0.806
C4,-0.369,-0.004,-0.529,0.669,-1.269,0.032
C5,-0.219,0.617,-1.423,0.193,-0.054,-0.281
C6,-1.078,3.410,0.690,-0.125,0.485,0.967
C7,1.229,-1.744,-0.199,-0.712,1.869,1.308
C8,-0.228,1.760,1.892,-1.678,2.461,0.396
O9,-0.392,0.115,-0.158,-0.298,2.886,0.411
N10,-0.128,-1.164,0.681,0.173,-0.277,1.952
O11,0.788,-0.895,0.936,0.623,-1.446,1.343
H12,0.086,0.357,-0.001,0.603,-3.315,-0.608
H13,-0.736,0.165,-0.262,2.223,-2.606,-0.543
H14,0.076,-0.302,0.341,0.091,0.426,-1.251
H15,-0.217,-0.119,-0.469,-0.663,2.121,2.373
H16,0.662,-0.756,-0.747,-2.386,3.201,0.853
H17,-0.403,-0.588,-1.027,-1.978,1.940,-0.462

N#Cc1ccc(/C=N/OC(=O)CO)cc1:

Energy above the relaxed shape: 0.450 eV

atom,Fx (eV/Å),Fy (eV/Å),Fz (eV/Å),x (Å),y (Å),z (Å)
N1,-0.307,0.172,0.513,-2.300,3.157,4.682
C2,0.160,0.309,0.190,-1.909,2.706,3.696
C3,0.094,-2.023,0.789,-1.365,2.189,2.498
C4,0.172,0.602,-1.087,-0.990,0.828,2.462
C5,0.044,0.346,0.438,-0.512,0.287,1.279
C6,-0.586,1.357,-1.209,-0.380,1.088,0.155
C7,1.630,-2.091,-0.489,0.094,0.580,-1.130
N8,-0.585,0.921,-0.061,0.542,-0.647,-1.230
O9,-0.752,1.669,1.084,1.006,-0.931,-2.564
C10,-0.982,0.821,2.773,1.437,-2.196,-2.714
O11,1.104,-1.277,-2.645,1.783,-2.503,-3.783
C12,-1.361,-0.816,-2.033,1.406,-3.108,-1.499
O13,0.188,-1.104,1.054,1.854,-4.350,-1.927
C14,0.306,-2.066,2.334,-0.783,2.450,0.167
C15,-0.150,2.504,-2.464,-1.249,2.953,1.392
H16,-0.144,-0.561,0.855,-1.066,0.236,3.329
H17,0.005,-0.457,0.197,-0.191,-0.729,1.194
H18,-0.365,0.269,-0.086,0.241,1.228,-1.983
H19,0.992,0.767,1.303,1.986,-2.738,-0.718
H20,0.238,0.308,-0.002,0.367,-3.219,-1.159
H21,0.124,0.356,-0.704,2.136,-4.324,-2.831
H22,0.004,0.769,-0.977,-0.665,3.049,-0.683
H23,0.169,-0.772,0.227,-1.551,4.017,1.404

O=C[C@@H]1CC[C@@H](S)C1:

Energy above the relaxed shape: 6.624 eV

atom,Fx (eV/Å),Fy (eV/Å),Fz (eV/Å),x (Å),y (Å),z (Å)
O1,-7.859,2.794,-0.715,1.042,-1.325,-2.273
C2,8.704,-1.690,4.017,-0.288,-0.808,-2.179
C3,2.901,-1.953,-1.264,-0.776,-0.507,-0.678
C4,-12.039,-3.122,-4.337,-0.567,1.033,-0.376
C5,11.708,0.354,6.820,0.537,1.133,0.272
C6,-8.194,-0.737,-3.202,0.665,-0.045,1.360
S7,-0.921,-3.634,-2.840,-0.475,0.116,2.872
C8,12.308,13.533,-9.780,0.049,-1.404,0.521
H9,0.064,-0.364,-1.145,-0.852,-0.273,-2.921
H10,-2.290,-0.077,0.885,-1.747,-0.845,-0.852
H11,2.218,-0.026,-0.564,-1.581,1.280,0.178
H12,0.216,1.266,-0.991,-0.688,1.463,-1.330
H13,-2.030,-0.489,0.638,1.555,1.146,-0.323
H14,-0.194,0.787,0.040,0.673,2.007,0.890
H15,6.146,-1.121,2.078,1.545,-0.290,1.634
H16,1.853,3.797,1.680,0.030,1.132,3.305
H17,-10.565,-9.636,7.010,-0.557,-1.903,0.859
H18,-2.025,0.315,1.669,0.957,-1.828,-0.103

CC(=O)OC[C@@H](OC(C)=O)C(C)C:

Energy above the relaxed shape: 0.596 eV

atom,Fx (eV/Å),Fy (eV/Å),Fz (eV/Å),x (Å),y (Å),z (Å)
C1,-1.395,0.320,0.267,-1.059,-0.697,3.320
C2,0.629,-1.191,-1.997,-0.608,-1.261,2.019
O3,0.889,1.816,1.494,-1.146,-2.150,1.358
O4,-2.087,0.144,2.480,0.581,-0.651,1.606
C5,1.309,-0.411,-2.204,1.101,-1.019,0.400
C6,-0.173,2.189,1.917,0.666,-0.076,-0.719
O7,1.179,-0.550,-0.538,-0.764,-0.168,-0.866
C8,-2.247,-0.661,-0.232,-1.117,-1.248,-1.579
C9,-0.064,-0.748,-1.824,-2.639,-1.366,-1.528
O10,0.268,0.769,0.456,-0.406,-2.040,-2.150
C11,-0.089,-0.678,-1.436,0.929,1.436,-0.385
C12,1.467,-2.142,0.517,2.375,1.670,-0.060
C13,0.222,-2.267,-0.276,0.551,2.314,-1.602
H14,0.843,0.688,-0.283,-1.879,-1.350,3.715
H15,0.353,-0.975,0.060,-1.469,0.337,3.155
H16,0.000,-0.151,-0.117,-0.243,-0.597,4.033
H17,0.238,-0.151,0.131,0.777,-2.018,0.116
H18,-0.752,-0.272,-0.080,2.209,-0.959,0.487
H19,0.366,-0.498,-0.985,1.169,-0.306,-1.622
H20,0.246,-0.239,0.124,-3.132,-0.397,-1.675
H21,0.485,0.963,1.130,-2.979,-2.084,-2.345
H22,-0.049,-0.094,0.382,-2.921,-1.773,-0.572
H23,-0.318,0.227,0.337,0.317,1.675,0.467
H24,0.149,1.081,-0.158,2.605,2.691,0.101
H25,-0.904,0.678,0.834,3.074,1.235,-0.849
H26,-0.178,0.299,-0.745,2.651,1.165,0.902
H27,-0.553,-0.212,-0.176,-0.472,2.163,-1.887
H28,0.454,1.793,0.387,0.650,3.326,-1.386
H29,-0.288,0.275,0.534,1.185,2.039,-2.473